Computed deprotonation enthalpies of CC(=O)Oc1cnc(C#N)nc1 (isolated molecules, 298.15 K, ±2 kJ/mol):

| ion formed | atom | deprotonation enthalpy (kJ/mol) |
| --- | --- | --- |
| [CH2-]C(=O)Oc1cnc(C#N)nc1 | C | 1437 |